## Computed conformers (isolated molecules, atoms numbered as in the SMILES, hydrogens last, machine-learned potential, ±0.4 kJ/mol)

### C#CCC(=O)/N=C/B(O)O

conformer,shape,relative energy (kJ/mol)
1,C2-C3-C4-O5 130°; C3-C4-N6-C7 120°; N6-C7-B8-O9 -179°; C7-B8-O9-H15 179°; C7-B8-O10-H16 0°,0.00
2,C2-C3-C4-O5 -125°; C3-C4-N6-C7 -108°; N6-C7-B8-O9 -178°; C7-B8-O9-H15 -180°; C7-B8-O10-H16 0°,0.05
3,C2-C3-C4-O5 -136°; C3-C4-N6-C7 -124°; N6-C7-B8-O9 -2°; C7-B8-O9-H15 0°; C7-B8-O10-H16 -180°,0.08
4,C2-C3-C4-O5 115°; C3-C4-N6-C7 -132°; N6-C7-B8-O9 0°; C7-B8-O9-H15 0°; C7-B8-O10-H16 -179°,4.96

### C#CCC(=O)/N=C\B(O)O

conformer,shape,relative energy (kJ/mol)
1,C2-C3-C4-O5 14°; C3-C4-N6-C7 127°; N6-C7-B8-O9 30°; C7-B8-O9-H15 -1°; C7-B8-O10-H16 -179°; hydrogen bond O9-H···O5 1.88 Å,0.00
2,C2-C3-C4-O5 -1°; C3-C4-N6-C7 112°; N6-C7-B8-O9 -43°; C7-B8-O9-H15 177°; C7-B8-O10-H16 -5°,14.90
3,C2-C3-C4-O5 155°; C3-C4-N6-C7 103°; N6-C7-B8-O9 -14°; C7-B8-O9-H15 179°; C7-B8-O10-H16 -180°,20.51
4,C2-C3-C4-O5 -106°; C3-C4-N6-C7 109°; N6-C7-B8-O9 151°; C7-B8-O9-H15 -179°; C7-B8-O10-H16 176°,26.17

### OCC[C@@H]1CCCC[C@@]2(CC3CCCCCC3)C[C@@H]12

conformer,shape,relative energy (kJ/mol)
1,H20-O1-C2-C3 -74°; O1-C2-C3-C4 58°; C2-C3-C4-C5 176°; C8-C9-C10-C11 55°; C9-C10-C11-C12 55°,0.00
2,H20-O1-C2-C3 -179°; O1-C2-C3-C4 61°; C2-C3-C4-C5 -174°; C8-C9-C10-C11 58°; C9-C10-C11-C12 55°,8.93
3,H20-O1-C2-C3 62°; O1-C2-C3-C4 -76°; C2-C3-C4-C5 -175°; C8-C9-C10-C11 55°; C9-C10-C11-C12 -84°,12.11
4,H20-O1-C2-C3 69°; O1-C2-C3-C4 -62°; C2-C3-C4-C5 -58°; C8-C9-C10-C11 56°; C9-C10-C11-C12 -175°,12.34
5,H20-O1-C2-C3 57°; O1-C2-C3-C4 -180°; C2-C3-C4-C5 -61°; C8-C9-C10-C11 55°; C9-C10-C11-C12 -174°,12.61